Proton affinities, calculated (isolated molecules, 298.15 K, machine-learned potential, ±0.02 eV)

**C#Cc1cccc(C=CCC(=O)OC)c1**

ion formed: atom, proton affinity (eV)
- C#Cc1cccc(C=CCC(=[OH+])OC)c1: O, 8.845
- C#Cc1cccc(C=CCC(=O)[OH+]C)c1: O, 8.126

**C#Cc1cccc(C=CCC=O)c1**

- C#Cc1cccc(C=CCC=[OH+])c1: O, 8.454

**C#Cc1cccc(C=CCCN)c1**

- C#Cc1cccc(C=CCC[NH3+])c1: N, 9.662

**C#Cc1cccc(C=CCCO)c1**

- C#Cc1cccc(C=CCC[OH2+])c1: O, 8.389

**C#Cc1cccc(C=CCNC(C)=O)c1**

- C#Cc1cccc(C=CCNC(C)=[OH+])c1: O, 9.521

**C#Cc1cccc(C=CCO)c1**

- C#Cc1cccc(C=CC[OH2+])c1: O, 8.337

**C#Cc1cccc(C=CCS)c1**

- C#Cc1cccc(C=CC[SH2+])c1: S, 8.319